## Computed electron affinities of radicals (isolated molecules, 298.15 K, from a machine-learned potential, ±0.03 eV)

radical	anion	electron affinity (eV)
[NH]C(C(N)=O)C(=O)OC[N+](=O)[O-]	[NH-]C(C(N)=O)C(=O)OC[N+](=O)[O-]	2.196
CN(C)c1nc(N)cc(C[O])c1C=NO	CN(C)c1nc(N)cc(C[O-])c1C=NO	2.221
CN(C)c1nc(N)cc(CO)c1C=N[O]	CN(C)c1nc(N)cc(CO)c1C=N[O-]	2.330
N[C](C(N)=O)C(=O)OC[N+](=O)[O-]	NC(=O)[C-](N)C(=O)OC[N+](=O)[O-]	2.380
NS(=O)(=O)[CH]C(O)(CN=CC1CCCCCCC1)c1nnsn1	NS(=O)(=O)[CH-]C(O)(CN=CC1CCCCCCC1)c1nnsn1	2.528
CN(C)c1nc([NH])cc(CO)c1C=NO	CN(C)c1nc([NH-])cc(CO)c1C=NO	2.551
[C]#CCC=N	[C-]#CCC=N	3.285
[NH]C(=O)C(N)C(=O)OC[N+](=O)[O-]	[NH-]C(=O)C(N)C(=O)OC[N+](=O)[O-]	3.566
[NH]S(=O)(=O)CC(O)(CN=CC1CCCCCCC1)c1nnsn1	[NH-]S(=O)(=O)CC(O)(CN=CC1CCCCCCC1)c1nnsn1	3.734
[C]#CC1Cc2nnn(C(F)F)c2CC1[N+](=O)[O-]	[C-]#CC1Cc2nnn(C(F)F)c2CC1[N+](=O)[O-]	3.750